**Electron affinities of radicals, calculated (isolated molecules, 298.15 K, ±0.5 kcal/mol)**

radical,anion,electron affinity (kcal/mol)
C#CC1CCCC1[O],C#CC1CCCC1[O-],50.3
[C]#CC1CCCC1O,[C-]#CC1CCCC1O,75.2